# Conformers (calculated, gas phase, atoms numbered as in the SMILES, hydrogens last, ±0.1 kcal/mol)

## CC(C)N1CN[C@H]2CN([C@H](B(O)O)C(=O)c3nnon3)CC[C@H]21

conformer	shape	ΔE (kcal/mol)
1	C1-C2-N4-C5 -175°; C8-N9-C10-B11 -171°; N9-C10-B11-O12 -55°; C10-B11-O12-H38 -2°; C10-B11-O13-H39 178°; N6 on C7 axial; C10 on N9 equatorial; N4 on C23 equatorial; hydrogen bond O12-H···N17 1.98 Å	0.00
2	C1-C2-N4-C5 70°; C8-N9-C10-B11 -80°; N9-C10-B11-O12 -108°; C10-B11-O12-H38 179°; C10-B11-O13-H39 4°; N6 on C7 axial; C10 on N9 equatorial; N4 on C23 equatorial	2.68
3	C1-C2-N4-C5 -175°; C8-N9-C10-B11 64°; N9-C10-B11-O12 -148°; C10-B11-O12-H38 6°; C10-B11-O13-H39 -5°; N6 on C7 axial; C10 on N9 equatorial; N4 on C23 equatorial	3.20
4	C1-C2-N4-C5 -176°; C8-N9-C10-B11 -162°; N9-C10-B11-O12 -85°; C10-B11-O12-H38 -180°; C10-B11-O13-H39 178°; N6 on C7 axial; C10 on N9 equatorial; N4 on C23 equatorial	5.78
5	C1-C2-N4-C5 -178°; C8-N9-C10-B11 46°; N9-C10-B11-O12 -71°; C10-B11-O12-H38 -171°; C10-B11-O13-H39 -180°	9.04

## CC(C)N1CN[C@H]2CN([C@@H](B(O)O)C(=O)c3nnon3)CC[C@H]21

conformer	shape	ΔE (kcal/mol)
1	C1-C2-N4-C5 -63°; C8-N9-C10-B11 166°; N9-C10-B11-O12 -28°; C10-B11-O12-H38 4°; C10-B11-O13-H39 178°; N6 on C7 axial; C10 on N9 equatorial; N4 on C23 equatorial; hydrogen bond O12-H···N9 2.27 Å	0.00
2	C1-C2-N4-C5 -175°; C8-N9-C10-B11 69°; N9-C10-B11-O12 -158°; C10-B11-O12-H38 -176°; C10-B11-O13-H39 -2°; N6 on C7 axial; C10 on N9 equatorial; N4 on C23 equatorial	1.29
3	C1-C2-N4-C5 71°; C8-N9-C10-B11 68°; N9-C10-B11-O12 -159°; C10-B11-O12-H38 -176°; C10-B11-O13-H39 -2°; N6 on C7 axial; C10 on N9 equatorial; N4 on C23 equatorial	2.12
4	C1-C2-N4-C5 71°; C8-N9-C10-B11 53°; N9-C10-B11-O12 -136°; C10-B11-O12-H38 0°; C10-B11-O13-H39 3°; N6 on C7 axial; C10 on N9 equatorial; N4 on C23 equatorial; hydrogen bond O13-H···N17 2.12 Å	3.15
5	C1-C2-N4-C5 -58°; C8-N9-C10-B11 161°; N9-C10-B11-O12 129°; C10-B11-O12-H38 -11°; C10-B11-O13-H39 5°; hydrogen bond O12-H···O15 2.06 Å	5.40

## CC(C)N1COC[C@H]1[C@H](OC=O)n1ccc2ccc(C(F)F)cc21

conformer	shape	ΔE (kcal/mol)
1	C1-C2-N4-C5 64°; C7-C8-C9-O10 -67°; C8-C9-O10-C11 159°; C9-O10-C11-O12 -3°; C8-C9-N13-C14 -106°	0.00
2	C1-C2-N4-C5 -59°; C7-C8-C9-O10 -60°; C8-C9-O10-C11 159°; C9-O10-C11-O12 -3°; C8-C9-N13-C14 -107°	0.24
3	C1-C2-N4-C5 64°; C7-C8-C9-O10 -172°; C8-C9-O10-C11 157°; C9-O10-C11-O12 -4°; C8-C9-N13-C14 -106°	2.22
4	C1-C2-N4-C5 -75°; C7-C8-C9-O10 50°; C8-C9-O10-C11 136°; C9-O10-C11-O12 0°; C8-C9-N13-C14 47°	2.44
5	C1-C2-N4-C5 -179°; C7-C8-C9-O10 176°; C8-C9-O10-C11 84°; C9-O10-C11-O12 -2°; C8-C9-N13-C14 -102°	2.78

## CC(C)N1COC[C@H]1[C@@H](OC=O)n1ccc2ccc(C(F)F)cc21

conformer	shape	ΔE (kcal/mol)
1	C1-C2-N4-C5 -74°; C7-C8-C9-O10 -178°; C8-C9-O10-C11 -131°; C9-O10-C11-O12 -1°; C8-C9-N13-C14 -42°	0.00
2	C1-C2-N4-C5 -74°; C7-C8-C9-O10 -174°; C8-C9-O10-C11 -153°; C9-O10-C11-O12 0°; C8-C9-N13-C14 120°	0.20
3	C1-C2-N4-C5 -62°; C7-C8-C9-O10 176°; C8-C9-O10-C11 -156°; C9-O10-C11-O12 1°; C8-C9-N13-C14 114°	0.94
4	C1-C2-N4-C5 -56°; C7-C8-C9-O10 -70°; C8-C9-O10-C11 -152°; C9-O10-C11-O12 3°; C8-C9-N13-C14 -86°	1.62
5	C1-C2-N4-C5 -173°; C7-C8-C9-O10 -59°; C8-C9-O10-C11 -82°; C9-O10-C11-O12 2°; C8-C9-N13-C14 -87°	1.67

## CC(C)N1COC[C@H]2C[C@H](CCO)[C@](CO)(C(F)(F)F)[C@H]21

conformer	shape	ΔE (kcal/mol)
1	C1-C2-N4-C5 -79°; C9-C10-C11-C12 63°; C10-C11-C12-O13 64°; C11-C12-O13-H41 -67°; C10-C14-C15-O16 62°; hydrogen bond O16-H···N4 1.94 Å	0.00
2	C1-C2-N4-C5 77°; C9-C10-C11-C12 -41°; C10-C11-C12-O13 177°; C11-C12-O13-H41 -61°; C10-C14-C15-O16 175°; hydrogen bond O16-H···N4 2.00 Å	2.16
3	C1-C2-N4-C5 76°; C9-C10-C11-C12 68°; C10-C11-C12-O13 -69°; C11-C12-O13-H41 -64°; C10-C14-C15-O16 -51°	2.91
4	C1-C2-N4-C5 -157°; C9-C10-C11-C12 67°; C10-C11-C12-O13 -72°; C11-C12-O13-H41 -175°; C10-C14-C15-O16 34°; C2 on N4 axial; C9 on C8 equatorial; C14 on C21 axial	3.29
5	C1-C2-N4-C5 59°; C9-C10-C11-C12 59°; C10-C11-C12-O13 -86°; C11-C12-O13-H41 -70°; C10-C14-C15-O16 176°; hydrogen bond O16-H···N4 1.96 Å	3.61

## CC(C)N1COC[C@H]2C[C@H](CCO)[C@@](CO)(C(F)(F)F)[C@H]21

conformer	shape	ΔE (kcal/mol)
1	C1-C2-N4-C5 61°; C9-C10-C11-C12 151°; C10-C11-C12-O13 89°; C11-C12-O13-H41 -77°; C10-C14-C15-O16 63°; hydrogen bond O13-H···O16 1.83 Å	0.00
2	C1-C2-N4-C5 -155°; C9-C10-C11-C12 -25°; C10-C11-C12-O13 -73°; C11-C12-O13-H41 60°; C10-C14-C15-O16 -66°; hydrogen bond O13-H···O16 1.89 Å	1.00
3	C1-C2-N4-C5 -36°; C9-C10-C11-C12 66°; C10-C11-C12-O13 -179°; C11-C12-O13-H41 -64°; C10-C14-C15-O16 -169°	1.51
4	C1-C2-N4-C5 60°; C9-C10-C11-C12 74°; C10-C11-C12-O13 -177°; C11-C12-O13-H41 -58°; C10-C14-C15-O16 -74°	1.80
5	C1-C2-N4-C5 -155°; C9-C10-C11-C12 158°; C10-C11-C12-O13 -65°; C11-C12-O13-H41 172°; C10-C14-C15-O16 -59°	2.23